**Conformers of CS[C@H](O)CC(=O)CCC(C)=O, computed (isolated molecules, atoms numbered as in the SMILES, hydrogens last, ±0.4 kJ/mol)**

conformer: shape, energy above the lowest (kJ/mol)
- 1: C1-S2-C3-O4 -57°; S2-C3-O4-H17 -77°; S2-C3-C5-C6 67°; C3-C5-C6-O7 40°; C5-C6-C8-C9 -164°; hydrogen bond O4-H···O7 1.94 Å, 0.00
- 2: C1-S2-C3-O4 -58°; S2-C3-O4-H17 -74°; S2-C3-C5-C6 68°; C3-C5-C6-O7 32°; C5-C6-C8-C9 -159°; hydrogen bond O4-H···O7 1.94 Å, 0.20
- 3: C1-S2-C3-O4 60°; S2-C3-O4-H17 53°; S2-C3-C5-C6 -63°; C3-C5-C6-O7 -59°; C5-C6-C8-C9 177°, 8.49
- 4: C1-S2-C3-O4 -59°; S2-C3-O4-H17 -80°; S2-C3-C5-C6 -176°; C3-C5-C6-O7 33°; C5-C6-C8-C9 127°; hydrogen bond O4-H···O12 2.22 Å, 8.64
- 5: C1-S2-C3-O4 -63°; S2-C3-O4-H17 -57°; S2-C3-C5-C6 -62°; C3-C5-C6-O7 132°; C5-C6-C8-C9 -157°, 11.08